Heats of reaction, computed (gas phase, 298.15 K, machine-learned potential, ±0.02 eV)

{"reaction": "NCCNCS + ClCl -> NCCNC(S)Cl + Cl", "delta_h_ev": -1.403, "delta_g_ev": -1.377}
{"reaction": "NCNCC(N)=O + C -> CC(N)=O + CNCN", "delta_h_ev": 0.246, "delta_g_ev": 0.107}
{"reaction": "NCNCC=O + C -> C=O + CCNCN", "delta_h_ev": 0.464, "delta_g_ev": 0.401}
{"reaction": "NCNCO + ClCl -> NC(Cl)NCO + Cl", "delta_h_ev": -1.560, "delta_g_ev": -1.514}
{"reaction": "O=C(O)CNCBr + CO -> COC(=O)CNCBr + O", "delta_h_ev": -0.226, "delta_g_ev": -0.171}
{"reaction": "O=C(O)CNCS + C -> CCNCS + O=CO", "delta_h_ev": 0.370, "delta_g_ev": 0.271}
{"reaction": "O=CCNCC(F)(F)F + ClCl -> O=CCNC(Cl)C(F)(F)F + Cl", "delta_h_ev": -1.305, "delta_g_ev": -1.273}
{"reaction": "O=CCNCC1CC1 + O -> OC(O)CNCC1CC1", "delta_h_ev": -0.410, "delta_g_ev": 0.099}
{"reaction": "O=CCNCCl + C -> CC=O + CNCCl", "delta_h_ev": 0.140, "delta_g_ev": 0.041}
{"reaction": "O=CCNCF + CN -> CN=CCNCF + O", "delta_h_ev": -0.234, "delta_g_ev": -0.173}
{"reaction": "O=CCNC[N+](=O)[O-] + CO -> COC(O)CNC[N+](=O)[O-]", "delta_h_ev": -0.605, "delta_g_ev": -0.018}
{"reaction": "O=[N+]([O-])CNCC1CC1 + [H][H] -> CC(C)CNC[N+](=O)[O-]", "delta_h_ev": -1.604, "delta_g_ev": -1.261}